Relaxed molecules, computed positions (Å). Atoms in the order of the SMILES, hydrogens last

## COC(=O)[C@@H]1N[C@@H]1[Si](C)(C)C

atom x y z
C1 1.28 2.28 -2.72
O2 1.71 1.94 -1.39
C3 1.48 0.67 -1.05
O4 0.98 -0.15 -1.78
C5 1.92 0.40 0.34
N6 2.08 -1.00 0.73
C7 0.93 -0.24 1.27
Si8 -0.87 -0.66 0.89
C9 -1.73 0.74 0.01
C10 -0.96 -2.24 -0.10
C11 -1.66 -0.92 2.56
H12 1.80 1.67 -3.45
H13 0.21 2.12 -2.82
H14 1.53 3.33 -2.84
H15 2.65 1.09 0.74
H16 1.75 -1.56 -0.05
H17 1.11 0.03 2.31
H18 -1.62 1.68 0.57
H19 -1.34 0.89 -0.99
H20 -2.80 0.53 -0.07
H21 -2.01 -2.54 -0.23
H22 -0.44 -3.05 0.41
H23 -0.53 -2.11 -1.09
H24 -1.17 -1.73 3.11
H25 -1.59 -0.02 3.17
H26 -2.72 -1.17 2.47

Double bond: C3=O4

## C=CCCOC(C)=N

atom x y z
C1 -2.05 2.64 0.68
C2 -1.61 1.38 0.61
C3 -0.56 0.80 1.51
C4 0.66 0.32 0.75
O5 0.23 -0.75 -0.10
C6 1.19 -1.30 -0.87
C7 0.61 -2.40 -1.71
N8 2.38 -0.88 -0.83
H9 -1.66 3.32 1.42
H10 -2.80 3.01 0.01
H11 -2.02 0.71 -0.14
H12 -0.97 -0.04 2.07
H13 -0.24 1.55 2.24
H14 1.09 1.12 0.14
H15 1.43 -0.04 1.42
H16 1.37 -2.83 -2.35
H17 0.20 -3.18 -1.06
H18 -0.20 -2.01 -2.32
H19 2.96 -1.42 -1.47

Double bonds: C1=C2, C6=N8

## CC(=O)CC[C@@](N)(C#N)N(C)C

atom x y z
C1 3.81 0.32 -0.48
C2 2.48 0.72 0.10
O3 2.03 1.84 -0.04
C4 1.74 -0.35 0.87
C5 0.26 -0.10 1.11
C6 -0.64 -0.04 -0.15
N7 -0.83 1.35 -0.54
C8 0.03 -0.81 -1.24
N9 0.61 -1.34 -2.08
N10 -1.92 -0.71 0.12
C11 -2.78 -0.74 -1.06
C12 -2.64 -0.10 1.22
H13 4.38 -0.28 0.23
H14 3.61 -0.30 -1.36
H15 4.37 1.20 -0.78
H16 1.91 -1.31 0.38
H17 2.25 -0.42 1.84
H18 -0.11 -0.92 1.72
H19 0.12 0.83 1.65
H20 0.05 1.86 -0.46
H21 -1.15 1.43 -1.50
H22 -3.65 -1.36 -0.83
H23 -3.14 0.26 -1.35
H24 -2.26 -1.19 -1.90
H25 -3.55 -0.68 1.39
H26 -2.05 -0.13 2.14
H27 -2.92 0.94 1.01

Double bond: C2=O3
Triple bond: C8#N9

## CC(=O)NCC[N+](=O)[O-]

atom x y z
C1 0.08 2.33 -1.30
C2 -0.64 1.16 -0.67
O3 -1.67 1.29 -0.03
N4 -0.06 -0.06 -0.84
C5 -0.61 -1.22 -0.19
C6 -0.26 -1.27 1.28
N7 1.22 -1.37 1.50
O8 1.93 -1.71 0.56
O9 1.63 -1.13 2.62
H10 0.89 2.02 -1.95
H11 -0.65 2.91 -1.86
H12 0.47 2.96 -0.51
H13 0.86 -0.12 -1.25
H14 -0.25 -2.11 -0.70
H15 -1.69 -1.18 -0.26
H16 -0.57 -0.37 1.80
H17 -0.68 -2.14 1.78

Double bonds: C2=O3, N7=O8

## C=CC[C@@](C)(O)C#N

atom x y z
C1 1.07 2.37 -0.43
C2 0.06 1.52 -0.68
C3 0.24 0.04 -0.81
C4 -0.31 -0.70 0.42
C5 -0.11 -2.20 0.31
O6 0.37 -0.28 1.59
C7 -1.76 -0.40 0.56
N8 -2.88 -0.16 0.63
H9 2.09 2.01 -0.34
H10 0.89 3.43 -0.32
H11 -0.95 1.91 -0.77
H12 -0.28 -0.33 -1.69
H13 1.29 -0.21 -0.89
H14 -0.48 -2.69 1.20
H15 -0.63 -2.59 -0.56
H16 0.96 -2.40 0.21
H17 0.42 0.68 1.58

Double bond: C1=C2
Triple bond: C7#N8

## C#CC[C@@H](O)[C@H](O)c1ccncc1

atom x y z
C1 -3.57 0.02 0.62
C2 -2.67 0.39 -0.09
C3 -1.54 0.88 -0.88
C4 -0.47 1.52 0.00
O5 -1.01 2.60 0.75
C6 0.22 0.55 0.96
O7 1.12 1.28 1.76
C8 0.98 -0.51 0.21
C9 2.26 -0.28 -0.26
C10 2.90 -1.27 -1.00
N11 2.35 -2.46 -1.28
C12 1.12 -2.68 -0.81
C13 0.40 -1.75 -0.07
H14 -4.38 -0.32 1.22
H15 -1.11 0.06 -1.46
H16 -1.91 1.63 -1.59
H17 0.29 1.96 -0.64
H18 -1.84 2.29 1.14
H19 -0.55 0.07 1.58
H20 0.67 2.10 1.99
H21 2.76 0.65 -0.05
H22 3.90 -1.11 -1.37
H23 0.69 -3.64 -1.03
H24 -0.59 -1.99 0.29

Triple bond: C1#C2
Aromatic bonds: C8:C9, C8:C13, C9:C10, C10:N11, N11:C12, C12:C13

## OB(O)CC(=S)OC(F)(F)F

atom x y z
O1 -1.49 -0.75 1.25
B2 -1.85 -0.10 0.11
O3 -3.14 -0.15 -0.30
C4 -0.85 0.76 -0.78
C5 0.52 0.19 -0.89
S6 1.21 -0.42 -2.21
O7 1.10 0.24 0.37
C8 2.38 -0.19 0.60
F9 3.26 0.50 -0.10
F10 2.61 0.02 1.89
F11 2.54 -1.47 0.36
H12 -0.57 -0.63 1.47
H13 -3.69 -0.66 0.30
H14 -1.26 0.90 -1.77
H15 -0.77 1.74 -0.30

Double bond: C5=S6

## [O-]/[O+]=C/C(F)(F)F

atom x y z
O1 -2.50 0.84 -0.07
O2 -1.41 0.17 -0.42
C3 -0.36 0.34 0.27
C4 0.86 -0.42 -0.14
F5 1.28 -1.19 0.87
F6 1.85 0.42 -0.44
F7 0.63 -1.19 -1.19
H8 -0.37 1.02 1.11

Double bond: O2=C3